# Calculated conformers (isolated molecules, atoms numbered as in the SMILES, hydrogens last, ±0.1 kcal/mol)

## Br[C@@H]1CC[C@@H]2NCCC[C@@H]12

conformer,shape,relative energy (kcal/mol)
1,C4 on C5 equatorial; C2 on C10 equatorial,0.00
2,C4 on C5 equatorial; C2 on C10 equatorial,0.58
3,differs in other angles,6.33

## Br[C@@H]1CC[C@H]2NCCC[C@@H]12

conformer,shape,relative energy (kcal/mol)
1,C4 on C5 equatorial; C2 on C10 axial,0.00
2,C4 on C5 equatorial; C2 on C10 axial,2.42
3,differs in other angles,3.94

## CSc1ccc2nc(C(F)(F)F)[nH]c2c1

conformer,shape,relative energy (kcal/mol)
1,C1-S2-C3-C4 57°; N7-C8-C9-F10 -180°,0.00
2,C1-S2-C3-C4 64°; N7-C8-C9-F10 69°,0.01

## COC(=O)COc1cccc(C=O)c1

conformer,shape,relative energy (kcal/mol)
1,C1-O2-C3-O4 0°; O2-C3-C5-O6 -174°; C3-C5-O6-C7 72°; C5-O6-C7-C8 -179°; C10-C11-C12-O13 179°,0.00
2,C1-O2-C3-O4 3°; O2-C3-C5-O6 16°; C3-C5-O6-C7 71°; C5-O6-C7-C8 179°; C10-C11-C12-O13 179°,0.47
3,C1-O2-C3-O4 2°; O2-C3-C5-O6 24°; C3-C5-O6-C7 68°; C5-O6-C7-C8 1°; C10-C11-C12-O13 -1°,0.98
4,C1-O2-C3-O4 0°; O2-C3-C5-O6 179°; C3-C5-O6-C7 179°; C5-O6-C7-C8 -180°; C10-C11-C12-O13 -179°,1.04
5,C1-O2-C3-O4 2°; O2-C3-C5-O6 -179°; C3-C5-O6-C7 77°; C5-O6-C7-C8 -3°; C10-C11-C12-O13 1°,1.17

## CCc1coc(OC[C@@H]2C[C@@](O)(F)[C@@H](Cl)[C@@]2(SC)C(=O)O)n1

conformer,shape,relative energy (kcal/mol)
1,C1-C2-C3-C4 119°; O5-C6-O7-C8 -177°; C6-O7-C8-C9 170°; O7-C8-C9-C10 57°; C10-C11-O12-H34 -178°,0.00
2,C1-C2-C3-C4 119°; O5-C6-O7-C8 179°; C6-O7-C8-C9 -80°; O7-C8-C9-C10 -66°; C10-C11-O12-H34 -178°,1.84
3,C1-C2-C3-C4 -1°; O5-C6-O7-C8 180°; C6-O7-C8-C9 -174°; O7-C8-C9-C10 -60°; C10-C11-O12-H34 -175°,1.89
4,C1-C2-C3-C4 2°; O5-C6-O7-C8 -173°; C6-O7-C8-C9 76°; O7-C8-C9-C10 -164°; C10-C11-O12-H34 -170°,2.24
5,C1-C2-C3-C4 118°; O5-C6-O7-C8 -180°; C6-O7-C8-C9 -177°; O7-C8-C9-C10 51°; C10-C11-O12-H34 -176°,2.68

## CCc1coc(OC[C@@H]2C[C@@](O)(F)[C@@H](Cl)[C@]2(SC)C(=O)O)n1

conformer,shape,relative energy (kcal/mol)
1,C1-C2-C3-C4 118°; O5-C6-O7-C8 -172°; C6-O7-C8-C9 174°; O7-C8-C9-C10 61°; C10-C11-O12-H34 -173°,0.00
2,C1-C2-C3-C4 117°; O5-C6-O7-C8 -171°; C6-O7-C8-C9 69°; O7-C8-C9-C10 180°; C10-C11-O12-H34 46°,1.46
3,C1-C2-C3-C4 -122°; O5-C6-O7-C8 175°; C6-O7-C8-C9 94°; O7-C8-C9-C10 36°; C10-C11-O12-H34 54°,3.38
4,C1-C2-C3-C4 0°; O5-C6-O7-C8 -179°; C6-O7-C8-C9 -178°; O7-C8-C9-C10 -64°; C10-C11-O12-H34 179°,3.72
5,C1-C2-C3-C4 -119°; O5-C6-O7-C8 178°; C6-O7-C8-C9 -78°; O7-C8-C9-C10 -68°; C10-C11-O12-H34 -77°; hydrogen bond O12-H···O20 1.97 Å,3.72